**Enthalpies of isomers, computed (isolated molecules, 298.15 K)**

C16H23N3 (±1.2 kJ/mol)

isomer	relative enthalpy (kJ/mol)
c1ccc(N[C@@H]2CC[C@@H]3CCN[C@H]4NC[C@@]34C2)cc1	0.0
c1ccc(N[C@@H]2CC[C@@H]3CCN[C@@H]4NC[C@]34C2)cc1	7.4
c1ccc(N[C@@H]2CC[C@@H]3CCN[C@@H]4NC[C@@]34C2)cc1	46.2
c1ccc(N[C@@H]2CC[C@H]3CCN[C@@H]4NC[C@@]34C2)cc1	140.9

C13H14O (±3 kJ/mol)

isomer	relative enthalpy (kJ/mol)
CC(=O)[C@@H]1C=C(c2ccc(C)cc2)C1	0.0
O=Cc1cccc(/C=C/C2CCC2)c1	21.0
C(#C[C@@H]1CCCOC1)c1ccccc1	62.2
C=CCc1cccc(/C=C/[C@@H]2CO2)c1	110.1
CC(=O)CC1=C[C@@H]1Cc1ccccc1	121.1
CC#CCO/C=C/Cc1ccccc1	143.8
C(=CCCc1ccccc1)=C[C@@H]1CO1	164.3
COc1ccc(CC#CC2CC2)cc1	177.2

C16H20FN4P (±1.3 kJ/mol)

isomer	relative enthalpy (kJ/mol)
CP(C)[C@@H]1CNCC[C@@H](F)[C@@H]1C#Cc1cccc2nn[nH]c12	0.0
CP(C)[C@@H]1CNCC[C@H](F)[C@@H]1C#Cc1cccc2nn[nH]c12	8.7
CP(C)[C@@H]1CNCC[C@H](F)[C@H]1C#Cc1cccc2nn[nH]c12	21.9
CP(C)[C@@H]1CNCC[C@@H](F)[C@H]1C#Cc1cccc2nn[nH]c12	28.6

C6H10O2S (±0.8 kJ/mol)

isomer	relative enthalpy (kJ/mol)
C=C[C@@H](C(C)=O)[S@](C)=O	0.0
C=C[C@@H](C(C)=O)[S@@](C)=O	5.4

C4H9ClO2S (±1.5 kJ/mol)

isomer	relative enthalpy (kJ/mol)
CS(=O)(=O)CCCCl	0.0
CO[C@@](O)(CS)CCl	2.1
COC(Cl)(CS)OC	44.5
C[S@@](=O)[C@H](O)CCCl	46.3
C[S@@](=O)C[C@@H](Cl)CO	52.0
C[S@@](=O)[C@H](Cl)CCO	59.5
C[S@@](=O)[C@H](CO)CCl	64.5
C[S@@](=O)COCCCl	112.6

C7H9N3O5S2 (±3 kJ/mol)

isomer	relative enthalpy (kJ/mol)
O=[N+]([O-])[C@@H]1CC[C@H](S(=O)(=O)c2nnco2)CS1	0.0
C=CC(=C)[C@@H](S(C)(=O)=O)S(=O)(=O)c1nnon1	88.0